Relaxed molecules, computed positions (Å). Atoms in the order of the SMILES, hydrogens last

## C=CC[C@H](Cl)CCC(F)F

Positions:
C1 2.72 2.13 1.69
C2 2.55 1.02 0.97
C3 1.47 0.85 -0.05
C4 0.46 -0.24 0.31
Cl5 1.30 -1.83 0.35
C6 -0.70 -0.29 -0.66
C7 -1.75 -1.32 -0.28
C8 -2.96 -1.26 -1.17
F9 -3.55 -0.03 -1.10
F10 -2.62 -1.45 -2.47
H11 2.08 2.99 1.57
H12 3.51 2.20 2.42
H13 3.21 0.18 1.12
H14 0.91 1.79 -0.14
H15 1.89 0.62 -1.02
H16 0.10 -0.09 1.33
H17 -1.15 0.70 -0.68
H18 -0.32 -0.49 -1.67
H19 -2.09 -1.16 0.74
H20 -1.34 -2.33 -0.34
H21 -3.73 -2.00 -0.92

Bonds of each atom but hydrogen, with their lengths:
C1: C2 1.33, H11 1.08, H12 1.08
C2: C1 1.33, C3 1.50, H13 1.08
C3: C2 1.50, C4 1.53, H14 1.10, H15 1.08
C4: C3 1.53, Cl5 1.80, C6 1.51, H16 1.09
Cl5: C4 1.80
C6: C4 1.51, C7 1.52, H17 1.09, H18 1.10
C7: C6 1.52, C8 1.50, H19 1.09, H20 1.09
C8: C7 1.50, F9 1.37, F10 1.36, H21 1.10
F9: C8 1.37
F10: C8 1.36

Double bond: C1=C2

C4 [C@H]: H16, Cl5, C6 anticlockwise seen from C3

## Cc1ccc(COC[N+](=O)[O-])cc1

Positions:
C1 -1.38 -2.13 -2.78
C2 -0.64 -1.49 -1.65
C3 -1.15 -1.47 -0.36
C4 -0.44 -0.87 0.69
C5 0.80 -0.29 0.46
C6 1.54 0.39 1.57
O7 1.58 1.83 1.42
C8 0.38 2.44 1.21
N9 -0.51 2.50 2.45
O10 -1.59 3.04 2.29
O11 -0.10 2.01 3.49
C12 1.32 -0.31 -0.84
C13 0.61 -0.90 -1.87
H14 -2.40 -2.38 -2.49
H15 -1.43 -1.48 -3.65
H16 -0.89 -3.05 -3.09
H17 -2.12 -1.91 -0.16
H18 -0.86 -0.86 1.68
H19 2.59 0.11 1.57
H20 1.10 0.15 2.53
H21 0.54 3.48 0.95
H22 -0.26 1.95 0.47
H23 2.28 0.15 -1.03
H24 1.03 -0.90 -2.87

Bonds of each atom but hydrogen, with their lengths:
C1: C2 1.49, H14 1.09, H15 1.09, H16 1.09
C2: C1 1.49, C3 1.39, C13 1.40
C3: C2 1.39, C4 1.40, H17 1.08
C4: C3 1.40, C5 1.39, H18 1.08
C5: C4 1.39, C6 1.50, C12 1.40
C6: C5 1.50, O7 1.45, H19 1.09, H20 1.08
O7: C6 1.45, C8 1.36
C8: O7 1.36, N9 1.53, H21 1.08, H22 1.09
N9: C8 1.53, O10 1.22, O11 1.22
O10: N9 1.22
O11: N9 1.22
C12: C5 1.40, C13 1.38, H23 1.08
C13: C2 1.40, C12 1.38, H24 1.08

Double bond: N9=O10
Aromatic bonds: C2:C3, C2:C13, C3:C4, C4:C5, C5:C12, C12:C13